**Geometry (calculated, gas phase, Å, at the energy minimum)**

14
C3H8N2O
C 0.0044 0.1361 -0.1211
C 0.6675 -1.0293 0.5723
C -1.2358 2.0847 0.2408
H 0.3617 -2.6124 -0.6828
H 1.8332 -2.6065 0.0074
H -0.5028 2.7192 -0.2519
O -0.6069 0.9239 0.7814
N -0.0035 0.3896 -1.3604
H 0.5359 -0.3352 -1.8282
N 1.1238 -2.0136 -0.3964
H -1.9947 1.8022 -0.4849
H -0.0306 -1.4132 1.3208
H -1.6813 2.5953 1.0874
H 1.5289 -0.6408 1.1156

Structure: COC(=N)CN

25
C10H13NO
C -1.1622 -1.1419 -4.3189
N 0.4177 -0.5547 -2.3076
H -0.4462 -1.9675 1.0297
C -0.1449 -0.9409 1.1941
C 1.1373 0.6759 2.4638
C -0.2284 1.3722 0.5875
H 2.8042 0.2252 3.7432
C 0.7296 -0.6372 2.2298
H -2.1638 -1.1454 -0.5471
C 0.6474 1.6745 1.6244
H -0.5000 -2.0025 -4.2613
H -2.0087 -1.3487 -4.9643
H -0.5953 2.1641 -0.0530
C -0.6395 0.0607 0.3600
H 1.4957 1.0893 4.5392
C 2.0552 1.0034 3.6070
C -1.5534 -0.2723 -0.7815
H 2.5691 1.9478 3.4397
H 0.9535 2.7004 1.7832
H 1.1010 -1.4304 2.8658
O -1.7207 -0.8538 -3.0385
H 0.9222 -0.3118 -1.4604
H -0.5940 -0.2905 -4.6858
C -0.8278 -0.5622 -2.0746
H -2.2480 0.5465 -0.9745

Structure: COC(=N)Cc1ccc(C)cc1

24
C9H10N2O3
C -0.6859 -1.9274 0.5200
O -0.6268 -3.2137 0.9029
H 0.4845 3.2191 1.3101
C 0.9352 1.7524 -1.7178
H -2.5092 -3.3744 1.7599
H 1.0664 2.0375 -2.7494
C 0.7749 2.7302 -0.7498
C -1.8886 -3.8730 1.0198
O 0.5947 4.9817 -0.2931
O 0.9946 4.3861 -2.3373
H -1.6370 -0.3908 0.0089
H -1.6579 -4.8866 1.3278
H 1.0408 -0.3564 -2.0622
H 1.1770 -1.4941 1.4181
H 1.2805 -1.9861 -0.2564
N 0.7892 4.1408 -1.1581
C 0.9212 0.4219 -1.3208
C 0.7577 0.0755 0.0204
C 0.7154 -1.3641 0.4385
C 0.6042 2.4244 0.5913
C 0.5987 1.0886 0.9672
H 0.4707 0.8291 2.0095
H -2.4089 -3.8663 0.0652
N -1.7915 -1.3546 0.2854

Structure: COC(=N)Cc1ccc([N+](=O)[O-])cc1